**Bonds broken and formed, computed (isolated molecules, 298.15 K, bond dissociation enthalpies in kcal/mol, ±0.6 kcal/mol)**

O=[N+]([O-])c1ccc2cc(C3CC3)oc2c1 + F -> O=[N+]([O-])c1ccc2cc(F)oc2c1 + C1CC1: ΔH 19.0 kcal/mol
  broken: C-C in O=[N+]([O-])c1ccc2cc(C3CC3)oc2c1 122.8, F-H in F 136.3
  formed: C-F in O=[N+]([O-])c1ccc2cc(F)oc2c1 131.4, C-H in C1CC1 108.7

O=[N+]([O-])c1ccc2cc(O)oc2c1 + S -> Oc1cc2ccc(S)cc2o1 + O=[NH+][O-]: ΔH 7.9 kcal/mol
  broken: C-N in O=[N+]([O-])c1ccc2cc(O)oc2c1 75.0, S-H in S 90.9
  formed: C-S in Oc1cc2ccc(S)cc2o1 87.6, N-H in O=[NH+][O-] 70.4

OCc1cc2ccc(Cl)cc2o1 + CCl -> Cc1cc2ccc(Cl)cc2o1 + OCCl: ΔH -5.3 kcal/mol
  broken: C-C in OCc1cc2ccc(Cl)cc2o1 108.2, C-Cl in CCl 83.6
  formed: C-C in Cc1cc2ccc(Cl)cc2o1 113.9, C-Cl in OCCl 83.2